# Computed conformers (isolated molecules, atoms numbered as in the SMILES, hydrogens last, ±0.4 kJ/mol)

## O=C([SiH3])Cc1ccco1

conformer: shape | ΔE (kJ/mol)
- 1: O1-C2-C4-C5 143°; C2-C4-C5-C6 106° | 0.0
- 2: O1-C2-C4-C5 -141°; C2-C4-C5-C6 95° | 1.4
- 3: O1-C2-C4-C5 135°; C2-C4-C5-C6 -55° | 2.4
- 4: O1-C2-C4-C5 -2°; C2-C4-C5-C6 2° | 9.0

17
O=C([SiH3])Cc1ccco1 conformer 1, 0.0 kJ/mol
O -0.9728 3.0034 -0.2069
C -0.5021 1.9056 -0.4219
Si -1.3253 0.7193 -1.6999
C 0.7543 1.4346 0.3096
C 0.6748 -0.0087 0.6384
C 1.2637 -1.1225 0.1321
C 0.6695 -2.2377 0.8060
C -0.2372 -1.7136 1.6643
O -0.2517 -0.3569 1.5770
H -0.2976 0.2496 -2.6507
H -2.3639 1.4903 -2.3992
H -1.9089 -0.4407 -1.0002
H 0.8948 2.0567 1.1933
H 1.6000 1.5903 -0.3634
H 2.0250 -1.1435 -0.6277
H 0.8909 -3.2810 0.6714
H -0.9136 -2.1452 2.3780

17
O=C([SiH3])Cc1ccco1 conformer 2, 1.4 kJ/mol
O -0.5030 -2.8959 -1.0882
C -0.0110 -1.8142 -0.8357
Si 0.2801 -0.5491 -2.2625
C 0.3718 -1.4632 0.6028
C 0.0588 -0.0525 0.9336
C -0.9974 0.5612 1.5240
C -0.7478 1.9694 1.4381
C 0.4364 2.1023 0.7964
O 0.9480 0.8799 0.4810
H -0.1110 -1.2273 -3.5070
H -0.5439 0.6542 -2.0406
H 1.7047 -0.1705 -2.2984
H 1.4464 -1.6342 0.7062
H -0.1529 -2.1475 1.2667
H -1.8475 0.0714 1.9645
H -1.3646 2.7680 1.8088
H 1.0330 2.9481 0.5104

17
O=C([SiH3])Cc1ccco1 conformer 3, 2.4 kJ/mol
O 1.8739 -1.5879 -1.8882
C 1.0903 -0.7580 -1.4721
Si 1.7057 1.0468 -1.1988
C -0.3451 -1.1320 -1.1259
C -0.7333 -0.5371 0.1796
C -0.1803 -0.5985 1.4194
C -0.9673 0.2557 2.2566
C -1.9315 0.7730 1.4590
O -1.8044 0.3053 0.1882
H 2.5872 1.0562 -0.0187
H 0.5711 1.9673 -0.9935
H 2.4657 1.4249 -2.4017
H -0.4353 -2.2177 -1.1395
H -0.9967 -0.7199 -1.8994
H 0.6778 -1.1839 1.7008
H -0.8311 0.4548 3.3042
H -2.7466 1.4508 1.6300

17
O=C([SiH3])Cc1ccco1 conformer 4, 9.0 kJ/mol
O 1.9749 -0.5821 0.1571
C 1.1568 -0.3401 1.0235
Si 1.7532 -0.4453 2.8489
C -0.2743 0.0507 0.7320
C -0.6667 0.1698 -0.6948
C -0.0548 -0.0224 -1.8904
C -1.0368 0.2703 -2.8938
C -2.1639 0.6156 -2.2311
O -1.9625 0.5616 -0.8859
H 2.4791 -1.7147 3.0049
H 0.6144 -0.3789 3.7861
H 2.6529 0.6983 3.0788
H -0.9122 -0.6803 1.2423
H -0.4632 0.9941 1.2573
H 0.9629 -0.3329 -2.0287
H -0.9126 0.2255 -3.9608
H -3.1473 0.9108 -2.5454

## O=CC(=O)CB(O)O

- 1: O1-C2-C3-O4 179°; C2-C3-C5-B6 145°; C3-C5-B6-O7 23°; C5-B6-O7-H12 -2°; C5-B6-O8-H13 -178°; hydrogen bond O7-H···O4 1.98 Å | 0.0
- 2: O1-C2-C3-O4 166°; C2-C3-C5-B6 72°; C3-C5-B6-O7 -60°; C5-B6-O7-H12 1°; C5-B6-O8-H13 178°; hydrogen bond O7-H···O1 1.95 Å | 0.5
- 3: O1-C2-C3-O4 -175°; C2-C3-C5-B6 72°; C3-C5-B6-O7 8°; C5-B6-O7-H12 -179°; C5-B6-O8-H13 2° | 9.5

13
O=CC(=O)CB(O)O conformer 1, 0.0 kJ/mol
O 1.8516 -1.1526 -2.0103
C 1.7401 0.0007 -1.6852
C 0.6210 0.5051 -0.7776
O 0.6367 1.6923 -0.5068
C -0.4046 -0.4605 -0.2902
B -0.9328 -0.1676 1.1791
O -0.8692 1.0609 1.7466
O -1.4918 -1.2028 1.8574
H 2.4354 0.7912 -2.0088
H -1.2706 -0.3494 -0.9546
H -0.0580 -1.4828 -0.4237
H -0.4439 1.6941 1.1553
H -1.8140 -0.9285 2.7190

13
O=CC(=O)CB(O)O conformer 2, 0.5 kJ/mol
O 1.3210 1.3772 -1.1596
C 1.5334 1.3387 0.0300
C 0.6121 0.6437 1.0304
O 1.0733 0.4486 2.1333
C -0.7557 0.2481 0.5837
B -0.7917 -0.9876 -0.4258
O -0.1693 -0.9809 -1.6296
O -1.5126 -2.0735 -0.0478
H 2.4341 1.7781 0.4835
H -1.3490 0.0242 1.4657
H -1.1966 1.0960 0.0509
H 0.3039 -0.1564 -1.7914
H -1.5030 -2.7561 -0.7234

13
O=CC(=O)CB(O)O conformer 3, 9.5 kJ/mol
O -1.3109 -1.3971 -1.3186
C -1.0567 -1.7652 -0.1995
C 0.1428 -1.2463 0.5853
O 0.3729 -1.7496 1.6618
C 0.9271 -0.1407 -0.0397
B 0.1262 1.2281 -0.0118
O -1.0389 1.2750 0.6811
O 0.5632 2.3581 -0.6347
H -1.6546 -2.5156 0.3410
H 1.8719 -0.0391 0.4940
H 1.1330 -0.3926 -1.0824
H -1.4600 2.1364 0.6371
H 1.3839 2.2485 -1.1134

## O=CC(=O)C[C@H]1CO1

- 1: O1-C2-C3-O4 165°; C2-C3-C5-C6 -88°; C3-C5-C6-C7 -44° | 0.0
- 2: O1-C2-C3-O4 180°; C2-C3-C5-C6 -179°; C3-C5-C6-C7 96° | 1.5
- 3: O1-C2-C3-O4 -178°; C2-C3-C5-C6 167°; C3-C5-C6-C7 -151° | 1.5
- 4: O1-C2-C3-O4 171°; C2-C3-C5-C6 -64°; C3-C5-C6-C7 -136° | 3.1

14
O=CC(=O)C[C@H]1CO1 conformer 1, 0.0 kJ/mol
O -0.0008 -2.4027 1.2599
C -0.0334 -2.1544 0.0821
C 0.6298 -0.9214 -0.5157
O 0.7968 -0.8808 -1.7137
C 1.0081 0.1871 0.4299
C -0.1834 1.1051 0.5814
C -0.9756 1.5218 -0.5712
O -1.4547 0.4987 0.3150
H -0.5086 -2.8117 -0.6626
H 1.8598 0.7304 0.0248
H 1.2651 -0.2409 1.3976
H -0.1783 1.7459 1.4545
H -0.6975 1.1721 -1.5576
H -1.5272 2.4509 -0.5243

14
O=CC(=O)C[C@H]1CO1 conformer 2, 1.5 kJ/mol
O 2.7658 1.3334 0.6373
C 1.7778 1.4069 1.3224
C 0.5143 0.6053 1.0310
O -0.4279 0.7378 1.7797
C 0.5339 -0.2976 -0.1684
C -0.7648 -1.0201 -0.3583
C -1.7855 -0.5102 -1.2669
O -0.9485 -1.6092 -1.6444
H 1.7024 2.0535 2.2111
H 1.3632 -0.9999 -0.0518
H 0.7788 0.2957 -1.0518
H -1.0882 -1.6423 0.4673
H -1.5976 0.4094 -1.8072
H -2.8237 -0.7626 -1.1000

14
O=CC(=O)C[C@H]1CO1 conformer 3, 1.5 kJ/mol
O 1.4491 -2.5957 0.8781
C 0.7216 -2.5755 -0.0821
C -0.1228 -1.3605 -0.4478
O -0.8479 -1.4408 -1.4122
C -0.0104 -0.1525 0.4433
C -0.6377 1.0629 -0.1658
C -0.1330 2.3952 0.1530
O 0.1855 1.7696 -1.0932
H 0.5995 -3.4285 -0.7679
H -0.4852 -0.4047 1.3963
H 1.0417 0.0268 0.6663
H -1.6673 0.9609 -0.4852
H 0.6996 2.4932 0.8385
H -0.7926 3.2495 0.0786

14
O=CC(=O)C[C@H]1CO1 conformer 4, 3.1 kJ/mol
O -0.0301 -2.4654 -0.8564
C -0.2809 -1.6175 -1.6764
C 0.1646 -0.1682 -1.5237
O 0.0097 0.5699 -2.4685
C 0.7887 0.2433 -0.2165
C -0.1907 0.1143 0.9221
C -0.3093 1.1685 1.9254
O -1.2836 1.0339 0.8870
H -0.8227 -1.8230 -2.6126
H 1.6461 -0.4031 -0.0179
H 1.1201 1.2739 -0.3197
H -0.4710 -0.8949 1.1966
H -0.6644 0.9252 2.9178
H 0.3236 2.0430 1.8426